Relaxed molecules: computed positions (Å); atoms in the order of the SMILES, hydrogens last

atom x y z
O1 -2.467 2.773 1.017
C2 -1.810 2.499 1.972
C3 -1.948 3.108 3.344
S4 -2.034 4.912 3.273
O5 -0.821 1.551 2.006
N6 -0.686 0.877 0.775
C7 0.298 0.066 0.858
C8 0.646 -0.772 -0.290
C9 -0.078 -0.712 -1.487
C10 0.273 -1.521 -2.552
C11 1.353 -2.384 -2.407
N12 1.727 -3.247 -3.536
O13 1.055 -3.168 -4.553
O14 2.685 -3.990 -3.385
C15 2.089 -2.463 -1.238
C16 1.725 -1.647 -0.175
H17 -1.096 2.851 3.966
H18 -2.848 2.700 3.802
H19 -2.972 4.950 2.321
H20 0.886 -0.017 1.768
H21 -0.912 -0.030 -1.567
H22 -0.267 -1.497 -3.485
H23 2.919 -3.149 -1.174
H24 2.284 -1.692 0.749

Bonds of each atom but hydrogen, with their lengths:
O1: C2 1.191
C2: O1 1.191, C3 1.507, O5 1.370
C3: C2 1.507, S4 1.807, H17 1.086, H18 1.089
S4: C3 1.807, H19 1.337
O5: C2 1.370, N6 1.410
N6: O5 1.410, C7 1.278
C7: N6 1.278, C8 1.463, H20 1.087
C8: C7 1.463, C9 1.400, C16 1.394
C9: C8 1.400, C10 1.383, H21 1.080
C10: C9 1.383, C11 1.390, H22 1.078
C11: C10 1.390, N12 1.469, C15 1.384
N12: C11 1.469, O13 1.222, O14 1.222
O13: N12 1.222
O14: N12 1.222
C15: C11 1.384, C16 1.389, H23 1.079
C16: C8 1.394, C15 1.389, H24 1.081

Double bonds: O1=C2, N6=C7, N12=O13
Aromatic bonds: C8:C9, C8:C16, C9:C10, C10:C11, C11:C15, C15:C16

SMILES: O=C(CS)O/N=C/c1ccc([N+](=O)[O-])cc1

---

atom x y z
C1 1.776 -1.610 1.237
C2 0.916 -1.159 0.522
C3 -0.120 -0.593 -0.344
C4 -1.260 0.013 0.450
C5 -1.182 1.338 0.343
O6 -0.187 1.800 -0.464
C7 0.348 0.646 -1.139
H8 2.531 -2.007 1.869
H9 -0.460 -1.368 -1.031
H10 -1.944 -0.538 1.069
H11 -1.775 2.103 0.816
H12 1.427 0.747 -1.184
H13 -0.072 0.628 -2.145

Bonds of each atom but hydrogen, with their lengths:
C1: C2 1.206, H8 1.062
C2: C1 1.206, C3 1.464
C3: C2 1.464, C4 1.516, C7 1.545, H9 1.090
C4: C3 1.516, C5 1.332, H10 1.075
C5: C4 1.332, O6 1.362, H11 1.077
O6: C5 1.362, C7 1.440
C7: C3 1.545, O6 1.440, H12 1.085, H13 1.090

Double bond: C4=C5
Triple bond: C1#C2

SMILES: C#C[C@H]1C=COC1